**Calculated bond dissociation enthalpies of C=CCN1CC1c1ccc(C#N)cc1 (gas phase, 298.15 K, from a machine-learned potential, ±0.03 eV)**

bond	radicals formed	bond dissociation enthalpy (eV)
C-C	C=CCN1CC1c1cc[c]cc1 + [C]#N	5.833
C-H	C=CCN1CC1c1[c]cc(C#N)cc1 + [H]	4.965
C-H	C=CCN1CC1c1c[c]c(C#N)cc1 + [H]	4.955
C-H	[CH]=CCN1CC1c1ccc(C#N)cc1 + [H]	4.865
C-C	C=CCN1[CH]C1 + N#Cc1cc[c]cc1	4.854
C-H	C=[C]CN1CC1c1ccc(C#N)cc1 + [H]	4.732
C-H	C=CCN1[CH]C1c1ccc(C#N)cc1 + [H]	4.549
C-C	[CH]=C + [CH2]N1CC1c1ccc(C#N)cc1	4.215
C-H	C=CCN1C[C]1c1ccc(C#N)cc1 + [H]	4.161
C-H	C=C[CH]N1CC1c1ccc(C#N)cc1 + [H]	3.543
C-N	[CH2]C=C + N#Cc1ccc(C2C[N]2)cc1	2.900